# Tautomeric equilibria (calculated, gas phase, 298.15 K, ±0.5 kcal/mol)

| tautomer A | tautomer B | ΔH (A to B) (kcal/mol) | ΔG (A to B) (kcal/mol) | B at equilibrium (%) |
| --- | --- | --- | --- | --- |
| CN(CC#N)C(O)=CC(C)(C)C | CN(CC#N)C(=O)CC(C)(C)C | -23.8 | -24.1 | >99 |